Proton affinities, computed (gas phase, 298.15 K, from a machine-learned potential, ±2 kJ/mol)

Cc1ccc2ccc(O)cc2n1

ion formed               atom  proton affinity (kJ/mol)
Cc1ccc2ccc(O)cc2[nH+]1   N     974
Cc1ccc2ccc([OH2+])cc2n1  O     752

Nc1cccc(NCc2ccccc2)c1

ion formed                  atom  proton affinity (kJ/mol)
Nc1cccc([NH2+]Cc2ccccc2)c1  N     947
[NH3+]c1cccc(NCc2ccccc2)c1  N     912

N#CCC=NCC#N

ion formed       atom  proton affinity (kJ/mol)
N#CCC=[NH+]CC#N  N     835
N#CCN=CCC#[NH+]  N     781
N#CCC=NCC#[NH+]  N     768